# Isomers (calculated, gas phase, 298.15 K)

## C13H18FN3O3S2 (±0.3 kcal/mol)

isomer,ΔH relative to the lowest isomer listed (kcal/mol)
NS(=O)(=O)[C@@]12CC[C@@H](O[C@@H]3CC[C@@H](F)CS3)[C@@H]1c1[nH]cnc12,3.8
NS(=O)(=O)[C@@]12CC[C@@H](O[C@H]3CC[C@H](F)CS3)[C@@H]1c1[nH]cnc12,2.3
NS(=O)(=O)[C@@]12CC[C@H](O[C@@H]3CC[C@@H](F)CS3)[C@@H]1c1[nH]cnc12,0.0

## C5H6FNO3 (±0.2 kcal/mol)

isomer,ΔH relative to the lowest isomer listed (kcal/mol)
O=C(O)CC(=O)/N=C\CF,0.1
O=C(O)CC(=O)/N=C/CF,0.0

## C11H22N2O3S (±0.3 kcal/mol)

isomer,ΔH relative to the lowest isomer listed (kcal/mol)
NC[C@@H]1CN(C(=O)CCO)CCC[C@](O)(S)C1,3.0
NC[C@@H]1CN(C(=O)CCO)CCC[C@@](O)(S)C1,0.0

## C7H9NO4 (±0.5 kcal/mol)

isomer,ΔH relative to the lowest isomer listed (kcal/mol)
C=C[C@@H](C=O)OC/C=C/[N+](=O)[O-],106.8
O=C(O)[C@@H](CO)Nc1ccco1,5.3
CC(=O)NC(=C=O)COC(C)=O,3.1
NC(=O)[C@@H]1COC(=O)[C@H]1[C@@H]1CO1,2.5
COC(=O)CC(=O)[C@@H](O)CC#N,0.0